# Computed electron affinities of radicals (isolated molecules, 298.15 K, from a machine-learned potential, ±0.6 kcal/mol)

radical                                   anion                                      electron affinity (kcal/mol)
[S]c1cccc(C=CCCc2ccccc2)c1                [S-]c1cccc(C=CCCc2ccccc2)c1                56.0
[C]#CC1CCCCC1C(C)=O                       [C-]#CC1CCCCC1C(C)=O                       75.2
C#CC1CCCCC1C([CH2])=O                     C#CC1CCCCC1C([CH2-])=O                     46.0
COc1cccc([N]C(=O)CCN)c1                   COc1cccc([N-]C(=O)CCN)c1                   64.3
COc1cccc(NC(=O)[CH]CN)c1                  COc1cccc(NC(=O)[CH-]CN)c1                  44.8
[CH2]S(=O)(=O)c1nc2ccc(C(C)(C)C)cc2[nH]1  [CH2-]S(=O)(=O)c1nc2ccc(C(C)(C)C)cc2[nH]1  63.4
CC(C)(C)c1ccc2c(c1)[N]C(S(C)(=O)=O)=N2    CC(C)(C)c1ccc2nc(S(C)(=O)=O)[n-]c2c1       87.7
[CH2]S(=O)C(O)(Cc1ccc(C)cc1)OC            [CH2-]S(=O)C(O)(Cc1ccc(C)cc1)OC            50.1
[O]P(=O)(O)OC(=O)CC1CO1                   O=C(CC1CO1)OP(=O)([O-])O                   112.7
N#C[C](F)c1csnn1                          N#C[C-](F)c1csnn1                          53.4
[O]Cc1cc(Cc2ccccc2)[nH]n1                 [O-]Cc1cc(Cc2ccccc2)[nH]n1                 44.6
OCC1=N[N]C(Cc2ccccc2)=C1                  OCc1cc(Cc2ccccc2)[n-]n1                    73.9
C[C](CC[N+](=O)[O-])C(=O)O                C[C-](CC[N+](=O)[O-])C(=O)O                48.3
CC(CC[N+](=O)[O-])C([O])=O                CC(CC[N+](=O)[O-])C(=O)[O-]                89.5